Enthalpies of isomers (computed, isolated molecules, 298.15 K, ±0.2 kcal/mol):

C12H12O2S

isomer	ΔH relative to the lowest isomer listed (kcal/mol)
O=C(O)C[C@H]1C=C[C@H](c2cccs2)C=C1	0.3
O=C(O)C[C@H]1C=C[C@@H](c2cccs2)C=C1	0.0

C10H15N5O2S

isomer	ΔH relative to the lowest isomer listed (kcal/mol)
COC(=O)[C@@]1(C)NCNC[C@H]1Sc1cnnnc1	1.2
COC(=O)[C@@]1(C)NCNC[C@@H]1Sc1cnnnc1	0.0

C9H14FN2OPS

isomer	ΔH relative to the lowest isomer listed (kcal/mol)
CO[C@@]1(F)C[C@H](P(C)C)Cc2nnsc21	0.0
CO[C@@]1(F)C[C@@H](P(C)C)Cc2nnsc21	0.3

C11H11NO2

isomer	ΔH relative to the lowest isomer listed (kcal/mol)
Cc1ccc([C@@H]2C(=O)N[C@@H]2C=O)cc1	0.0
Cc1ccc([C@@H]2C(=O)N[C@H]2C=O)cc1	0.1